**Electron affinities of radicals (calculated, isolated molecules, 298.15 K, machine-learned potential, ±1.9 kJ/mol)**

radical	anion	electron affinity (kJ/mol)
CC[N]C(=O)NCF	CC[N-]C(=O)NCF	265.8
CCNC(=O)[N]CF	CCNC(=O)[N-]CF	268.8